Calculated bond strengths of c1nc2c(o1)CCCS2 (isolated molecules, 298.15 K, machine-learned potential, ±0.02 eV)

{"bond": "C-H", "radicals_formed": "[c]1nc2c(o1)CCCS2 + hydrogen atom ([H])", "bond_dissociation_enthalpy_ev": 5.149}
{"bond": "C-H", "radicals_formed": "[CH]1CCSc2ncoc21 + hydrogen atom ([H])", "bond_dissociation_enthalpy_ev": 3.616}
{"bond": "C-H", "radicals_formed": "[CH]1CSc2ncoc2C1 + hydrogen atom ([H])", "bond_dissociation_enthalpy_ev": 4.287}
{"bond": "C-H", "radicals_formed": "[CH]1CCc2ocnc2S1 + hydrogen atom ([H])", "bond_dissociation_enthalpy_ev": 4.036}